A relaxed molecule: calculated positions (bohr); atoms in no particular order

atom x y z
O1 -1.268 -2.175 -2.671
C2 2.771 1.949 0.902
N3 -1.072 -3.804 2.310
C4 -0.445 -1.246 1.960
C5 -2.290 -5.016 0.647
O6 3.216 3.315 2.980
O7 2.684 2.819 -1.199
H8 3.356 -1.313 3.250
H9 -3.647 0.918 -2.470
H10 -3.108 -5.554 -3.270
H11 5.012 6.370 1.291
C12 2.347 -0.789 1.534
C13 -2.374 -0.008 -3.802
H14 -4.935 -3.201 -1.754
H15 1.702 6.690 1.696
H16 -3.401 -0.520 -5.518
H17 -0.830 1.263 -4.256
H18 2.983 -1.962 -0.026
C19 -3.030 -4.000 -1.909
H20 3.737 6.813 4.385
O21 -1.971 0.421 2.277
H22 -2.868 -6.938 1.092
C23 3.431 5.977 2.542

Bonds of each atom but hydrogen, with their lengths:
O1: C13 2.683, C19 2.649
C2: O6 2.526, O7 2.276, C12 2.842
N3: C4 2.657, C5 2.391
C4: N3 2.657, C12 2.861, O21 2.282
C5: N3 2.391, C19 2.848, H22 2.056
O6: C2 2.526, C23 2.706
O7: C2 2.276
C12: C2 2.842, C4 2.861, H8 2.058, H18 2.053
C13: O1 2.683, H9 2.062, H16 2.064, H17 2.051
C19: O1 2.649, C5 2.848, H10 2.067, H14 2.072
O21: C4 2.282
C23: O6 2.706, H11 2.054, H15 2.053, H20 2.047

Double bonds: C2=O7, N3=C5, C4=O21

C5=N3 Z: C19 and C4 on the same side

SMILES: COC/C=N\C(=O)CC(=O)OC

Atoms in the order of the SMILES: C13, O1, C19, C5, N3, C4, O21, C12, C2, O7, O6, C23